Relaxed molecules, calculated positions (nm). Atoms in no particular order

23
C10H10N2O
H 0.1488 -0.0599 -0.2106
H -0.0325 0.1868 0.4036
C 0.0894 -0.0347 0.1969
H -0.1816 0.1155 -0.0323
C 0.0278 0.0944 -0.2935
C -0.1061 0.0725 0.0321
H 0.1654 -0.0774 0.2610
H 0.0445 -0.1091 -0.3423
C -0.0331 -0.0377 -0.0117
C 0.0160 0.0758 0.2408
H 0.1113 0.1391 -0.3502
H -0.1396 0.2144 0.1890
N 0.0443 0.1356 0.3635
O -0.0725 0.1579 -0.2717
C -0.0566 -0.2425 -0.1459
H -0.1549 -0.0638 -0.1849
C 0.0481 -0.0485 -0.2512
C -0.0821 0.1287 0.1568
C -0.0568 -0.0957 -0.1496
C 0.0646 -0.0905 0.0724
H 0.1211 -0.1776 0.0416
N -0.0523 -0.3580 -0.1444
H 0.0868 0.0743 0.4310

SMILES: N#C[C@H](CC=O)c1ccc(N)cc1

---

33
C17H16
C -0.2267 0.1958 0.2879
H -0.0227 0.1343 0.0732
H -0.2781 -0.0293 0.0410
H 0.5071 -0.0095 -0.1205
C 0.1017 -0.2408 -0.1655
H -0.4341 0.1552 0.0242
H 0.5120 -0.3820 -0.3315
C -0.3932 0.1970 0.1153
H -0.5460 0.3463 0.1328
C -0.0929 0.0768 0.0126
C 0.0327 -0.1278 -0.1038
C 0.2505 -0.2209 -0.1867
H 0.2637 -0.0334 -0.0846
H -0.1326 0.1452 -0.0626
C 0.4556 -0.0965 -0.1587
C 0.5259 -0.1941 -0.2280
C 0.4583 -0.3055 -0.2771
C -0.0225 -0.0335 -0.0525
H -0.1375 0.1531 0.3321
C -0.2779 0.1411 0.1702
C -0.2075 0.0271 0.1020
C 0.3185 -0.1097 -0.1383
C -0.4563 0.3047 0.1765
H 0.0549 -0.2632 -0.2615
H -0.1669 -0.0418 0.1761
C -0.2893 0.3036 0.3494
H 0.0868 -0.3293 -0.1032
H -0.2487 0.3444 0.4409
H -0.4536 0.4418 0.3418
H 0.6323 -0.1837 -0.2440
H 0.2694 -0.4051 -0.2950
C 0.3217 -0.3185 -0.2565
C -0.4044 0.3584 0.2938

SMILES: C(#CCc1ccccc1)CCc1ccccc1

---

24
C10H12O2
C -0.0208 0.0358 0.1563
O -0.1524 -0.2912 -0.0937
H 0.3598 0.0498 0.0942
C -0.0912 0.0744 -0.1735
C 0.0663 -0.0281 0.2440
H 0.2711 -0.0735 0.2899
H 0.2052 0.1628 -0.0611
H 0.0029 0.0521 -0.2241
C -0.0660 0.1674 -0.0539
H -0.1583 0.1226 -0.2447
H -0.1616 0.1892 -0.0065
O -0.2671 -0.0543 -0.0767
H 0.0146 -0.1697 -0.0876
H -0.0249 0.2615 -0.0907
C -0.0799 -0.1820 -0.1419
C -0.1568 -0.0532 -0.1274
H -0.1275 0.0316 0.1735
C 0.2533 0.0454 0.1119
H 0.0269 -0.0815 0.3293
C 0.0281 0.1050 0.0455
H -0.2357 -0.2543 -0.0615
C 0.1660 0.1091 0.0244
H -0.0549 -0.1952 -0.2477
C 0.2035 -0.0238 0.2218

SMILES: O=C(CO)CCc1ccccc1